## Computed reaction energies (gas phase, 298.15 K, ±1.5 to 3 kJ/mol)

{"reaction": "NC=CN + 1,3-butadiene, C=CC=C -> NC1CC=CCC1N", "type": "Diels-Alder reaction with 1,3-butadiene", "delta_h_kj_per_mol": -147, "gibbs_energy_of_reaction_kj_per_mol": -86}
{"reaction": "NC=CN + hydrogen chloride, Cl -> NCC(N)Cl", "type": "addition of hydrogen chloride to the C=C bond", "delta_h_kj_per_mol": -62, "gibbs_energy_of_reaction_kj_per_mol": -17}
{"reaction": "NC=CN + water, O -> NCC(N)O", "type": "addition of water to the C=C bond", "delta_h_kj_per_mol": -46, "gibbs_energy_of_reaction_kj_per_mol": 2}
{"reaction": "NC=CN + bromine, BrBr -> NC(Br)C(N)Br", "type": "addition of bromine to the C=C bond", "delta_h_kj_per_mol": -136, "gibbs_energy_of_reaction_kj_per_mol": -86}
{"reaction": "NC=CN + hydrogen, [H][H] -> NCCN", "type": "hydrogenation of the C=C bond", "delta_h_kj_per_mol": -90, "gibbs_energy_of_reaction_kj_per_mol": -54}
{"reaction": "NC=CN + hydrogen bromide, Br -> NCC(N)Br", "type": "addition of hydrogen bromide to the C=C bond", "delta_h_kj_per_mol": -72, "gibbs_energy_of_reaction_kj_per_mol": -27}
{"reaction": "NC=CO + hydrogen bromide, Br -> NC(Br)CO", "type": "addition of hydrogen bromide to the C=C bond", "delta_h_kj_per_mol": -69, "gibbs_energy_of_reaction_kj_per_mol": -24}
{"reaction": "NC=CO + 1,3-butadiene, C=CC=C -> NC1CC=CCC1O", "type": "Diels-Alder reaction with 1,3-butadiene", "delta_h_kj_per_mol": -160, "gibbs_energy_of_reaction_kj_per_mol": -98}
{"reaction": "NC=CO + bromine, BrBr -> NC(Br)C(O)Br", "type": "addition of bromine to the C=C bond", "delta_h_kj_per_mol": -126, "gibbs_energy_of_reaction_kj_per_mol": -78}
{"reaction": "NC=CO + hydrogen chloride, Cl -> NCC(O)Cl", "type": "addition of hydrogen chloride to the C=C bond", "delta_h_kj_per_mol": -63, "gibbs_energy_of_reaction_kj_per_mol": -17}
{"reaction": "NC=CO + water, O -> NC(O)CO", "type": "addition of water to the C=C bond", "delta_h_kj_per_mol": -43, "gibbs_energy_of_reaction_kj_per_mol": 6}
{"reaction": "NC=CO + hydrogen bromide, Br -> NCC(O)Br", "type": "addition of hydrogen bromide to the C=C bond", "delta_h_kj_per_mol": -70, "gibbs_energy_of_reaction_kj_per_mol": -24}
{"reaction": "NC=CO + hydrogen chloride, Cl -> NC(Cl)CO", "type": "addition of hydrogen chloride to the C=C bond", "delta_h_kj_per_mol": -63, "gibbs_energy_of_reaction_kj_per_mol": -17}
{"reaction": "NC=CO + hydrogen, [H][H] -> ethanolamine, NCCO", "type": "hydrogenation of the C=C bond", "delta_h_kj_per_mol": -98, "gibbs_energy_of_reaction_kj_per_mol": -61}
{"reaction": "NC=COC(F)(F)F + water, O -> NCC(O)OC(F)(F)F", "type": "addition of water to the C=C bond", "delta_h_kj_per_mol": -55, "gibbs_energy_of_reaction_kj_per_mol": -5}
{"reaction": "NC=COC(F)(F)F + bromine, BrBr -> NC(Br)C(Br)OC(F)(F)F", "type": "addition of bromine to the C=C bond", "delta_h_kj_per_mol": -104, "gibbs_energy_of_reaction_kj_per_mol": -54}
{"reaction": "NC=COC(F)(F)F + water, O -> NC(O)COC(F)(F)F", "type": "addition of water to the C=C bond", "delta_h_kj_per_mol": -52, "gibbs_energy_of_reaction_kj_per_mol": -5}
{"reaction": "NC=COC(F)(F)F + hydrogen chloride, Cl -> NC(Cl)COC(F)(F)F", "type": "addition of hydrogen chloride to the C=C bond", "delta_h_kj_per_mol": -60, "gibbs_energy_of_reaction_kj_per_mol": -14}
{"reaction": "NC=COC(F)(F)F + 1,3-butadiene, C=CC=C -> NC1CC=CCC1OC(F)(F)F", "type": "Diels-Alder reaction with 1,3-butadiene", "delta_h_kj_per_mol": -165, "gibbs_energy_of_reaction_kj_per_mol": -102}
{"reaction": "NC=COC(F)(F)F + hydrogen bromide, Br -> NC(Br)COC(F)(F)F", "type": "addition of hydrogen bromide to the C=C bond", "delta_h_kj_per_mol": -68, "gibbs_energy_of_reaction_kj_per_mol": -21}
{"reaction": "NC=COC(F)(F)F + hydrogen chloride, Cl -> NCC(Cl)OC(F)(F)F", "type": "addition of hydrogen chloride to the C=C bond", "delta_h_kj_per_mol": -44, "gibbs_energy_of_reaction_kj_per_mol": 2}
{"reaction": "NC=COC(F)(F)F + hydrogen bromide, Br -> NCC(Br)OC(F)(F)F", "type": "addition of hydrogen bromide to the C=C bond", "delta_h_kj_per_mol": -49, "gibbs_energy_of_reaction_kj_per_mol": -3}
{"reaction": "NC=Cc1ccc(C(F)(F)F)cc1 + water, O -> NC(O)Cc1ccc(C(F)(F)F)cc1", "type": "addition of water to the C=C bond", "delta_h_kj_per_mol": -39, "gibbs_energy_of_reaction_kj_per_mol": 9}
{"reaction": "NC=Cc1ccc(C(F)(F)F)cc1 + hydrogen bromide, Br -> NCC(Br)c1ccc(C(F)(F)F)cc1", "type": "addition of hydrogen bromide to the C=C bond", "delta_h_kj_per_mol": -38, "gibbs_energy_of_reaction_kj_per_mol": 7}
{"reaction": "NC=Cc1ccc(C(F)(F)F)cc1 + bromine, BrBr -> NC(Br)C(Br)c1ccc(C(F)(F)F)cc1", "type": "addition of bromine to the C=C bond", "delta_h_kj_per_mol": -102, "gibbs_energy_of_reaction_kj_per_mol": -52}
{"reaction": "NC=Cc1ccc(C(F)(F)F)cc1 + hydrogen bromide, Br -> NC(Br)Cc1ccc(C(F)(F)F)cc1", "type": "addition of hydrogen bromide to the C=C bond", "delta_h_kj_per_mol": -63, "gibbs_energy_of_reaction_kj_per_mol": -16}
{"reaction": "NC=Cc1ccc(C(F)(F)F)cc1 + hydrogen chloride, Cl -> NC(Cl)Cc1ccc(C(F)(F)F)cc1", "type": "addition of hydrogen chloride to the C=C bond", "delta_h_kj_per_mol": -55, "gibbs_energy_of_reaction_kj_per_mol": -9}
{"reaction": "NC=Cc1ccc(C(F)(F)F)cc1 + water, O -> NCC(O)c1ccc(C(F)(F)F)cc1", "type": "addition of water to the C=C bond", "delta_h_kj_per_mol": -19, "gibbs_energy_of_reaction_kj_per_mol": 28}
{"reaction": "NC=Cc1ccc(C(F)(F)F)cc1 + hydrogen chloride, Cl -> NCC(Cl)c1ccc(C(F)(F)F)cc1", "type": "addition of hydrogen chloride to the C=C bond", "delta_h_kj_per_mol": -29, "gibbs_energy_of_reaction_kj_per_mol": 15}
{"reaction": "NC=Cc1ccc(C(F)(F)F)cc1 + hydrogen, [H][H] -> NCCc1ccc(C(F)(F)F)cc1", "type": "hydrogenation of the C=C bond", "delta_h_kj_per_mol": -90, "gibbs_energy_of_reaction_kj_per_mol": -55}
{"reaction": "NC=Cc1ccc(Cl)cc1 + chlorine, ClCl -> NC=Cc1ccc(Cl)c(Cl)c1 + hydrogen chloride, Cl", "type": "chlorination of the aromatic ring", "delta_h_kj_per_mol": -114, "gibbs_energy_of_reaction_kj_per_mol": -114}
{"reaction": "NC=Cc1ccc(Cl)cc1 + methane, C -> C=CN + Cc1ccc(Cl)cc1", "type": "exchange of groups with methane", "delta_h_kj_per_mol": 29, "gibbs_energy_of_reaction_kj_per_mol": 17}
{"reaction": "NC=Cc1ccc(Cl)cc1 + hydrogen bromide, Br -> NCC(Br)c1ccc(Cl)cc1", "type": "addition of hydrogen bromide to the C=C bond", "delta_h_kj_per_mol": -40, "gibbs_energy_of_reaction_kj_per_mol": 4}
{"reaction": "NC=Cc1ccc(Cl)cc1 + nitric acid, O[N+](=O)[O-] -> NC=Cc1ccc(Cl)c([N+](=O)[O-])c1 + water, O", "type": "nitration of the aromatic ring with nitric acid", "delta_h_kj_per_mol": -102, "gibbs_energy_of_reaction_kj_per_mol": -96}
{"reaction": "NC=Cc1ccc(Cl)cc1 + nitric acid, O[N+](=O)[O-] -> NC=Cc1ccc(Cl)cc1[N+](=O)[O-] + water, O", "type": "nitration of the aromatic ring with nitric acid", "delta_h_kj_per_mol": -111, "gibbs_energy_of_reaction_kj_per_mol": -106}
{"reaction": "NC=Cc1ccc(Cl)cc1 + 1,3-butadiene, C=CC=C -> NC1CC=CCC1c1ccc(Cl)cc1", "type": "Diels-Alder reaction with 1,3-butadiene", "delta_h_kj_per_mol": -143, "gibbs_energy_of_reaction_kj_per_mol": -81}
{"reaction": "NC=Cc1ccc(Cl)cc1 + hydrogen chloride, Cl -> NC(Cl)Cc1ccc(Cl)cc1", "type": "addition of hydrogen chloride to the C=C bond", "delta_h_kj_per_mol": -56, "gibbs_energy_of_reaction_kj_per_mol": -11}
{"reaction": "NC=Cc1ccc(Cl)cc1 + water, O -> NC(O)Cc1ccc(Cl)cc1", "type": "addition of water to the C=C bond", "delta_h_kj_per_mol": -40, "gibbs_energy_of_reaction_kj_per_mol": 6}
{"reaction": "NC=Cc1ccc(N)cc1 + hydrogen, [H][H] -> NCCc1ccc(N)cc1", "type": "hydrogenation of the C=C bond", "delta_h_kj_per_mol": -91, "gibbs_energy_of_reaction_kj_per_mol": -55}
{"reaction": "NC=Cc1ccc(N)cc1 + hydrogen chloride, Cl -> NCC(Cl)c1ccc(N)cc1", "type": "addition of hydrogen chloride to the C=C bond", "delta_h_kj_per_mol": -35, "gibbs_energy_of_reaction_kj_per_mol": 9}
{"reaction": "NC=Cc1ccc(N)cc1 + methane, C -> C=CN + Cc1ccc(N)cc1", "type": "exchange of groups with methane", "delta_h_kj_per_mol": 29, "gibbs_energy_of_reaction_kj_per_mol": 17}
{"reaction": "NC=Cc1ccc(N)cc1 + bromine, BrBr -> Nc1ccc(C(Br)C(N)Br)cc1", "type": "addition of bromine to the C=C bond", "delta_h_kj_per_mol": -111, "gibbs_energy_of_reaction_kj_per_mol": -62}
{"reaction": "NC=Cc1ccc(N)cc1 + nitric acid, O[N+](=O)[O-] -> NC=Cc1ccc(N)cc1[N+](=O)[O-] + water, O", "type": "nitration of the aromatic ring with nitric acid", "delta_h_kj_per_mol": -118, "gibbs_energy_of_reaction_kj_per_mol": -112}
{"reaction": "NC=Cc1ccc(N)cc1 + chlorine, ClCl -> NC=Cc1ccc(N)c(Cl)c1 + hydrogen chloride, Cl", "type": "chlorination of the aromatic ring", "delta_h_kj_per_mol": -129, "gibbs_energy_of_reaction_kj_per_mol": -126}
{"reaction": "NC=Cc1ccc(N)cc1 + 1,3-butadiene, C=CC=C -> Nc1ccc(C2CC=CCC2N)cc1", "type": "Diels-Alder reaction with 1,3-butadiene", "delta_h_kj_per_mol": -144, "gibbs_energy_of_reaction_kj_per_mol": -82}
{"reaction": "NC=Cc1ccc(N)cc1 + water, O -> Nc1ccc(CC(N)O)cc1", "type": "addition of water to the C=C bond", "delta_h_kj_per_mol": -43, "gibbs_energy_of_reaction_kj_per_mol": 4}
{"reaction": "NCC=CBr + methane, C -> CC=CBr + methylamine, CN", "type": "exchange of groups with methane", "delta_h_kj_per_mol": 14, "gibbs_energy_of_reaction_kj_per_mol": 6}
{"reaction": "NCC=CBr + 1,3-butadiene, C=CC=C -> NCC1CC=CCC1Br", "type": "Diels-Alder reaction with 1,3-butadiene", "delta_h_kj_per_mol": -184, "gibbs_energy_of_reaction_kj_per_mol": -119}
{"reaction": "NCC=CBr + hydrogen chloride, Cl -> NCC(Cl)CBr", "type": "addition of hydrogen chloride to the C=C bond", "delta_h_kj_per_mol": -78, "gibbs_energy_of_reaction_kj_per_mol": -31}
{"reaction": "NCC=CBr + hydrogen bromide, Br -> NCC(Br)CBr", "type": "addition of hydrogen bromide to the C=C bond", "delta_h_kj_per_mol": -87, "gibbs_energy_of_reaction_kj_per_mol": -40}
{"reaction": "NCC=CBr + water, O -> NCC(O)CBr", "type": "addition of water to the C=C bond", "delta_h_kj_per_mol": -64, "gibbs_energy_of_reaction_kj_per_mol": -15}
{"reaction": "NCC=CBr + methane, C -> C=CBr + ethylamine, CCN", "type": "exchange of groups with methane", "delta_h_kj_per_mol": 20, "gibbs_energy_of_reaction_kj_per_mol": 13}
{"reaction": "NCC=CBr + hydrogen chloride, Cl -> NCCC(Cl)Br", "type": "addition of hydrogen chloride to the C=C bond", "delta_h_kj_per_mol": -61, "gibbs_energy_of_reaction_kj_per_mol": -15}
{"reaction": "NCC=CBr + hydrogen, [H][H] -> NCCCBr", "type": "hydrogenation of the C=C bond", "delta_h_kj_per_mol": -132, "gibbs_energy_of_reaction_kj_per_mol": -95}
{"reaction": "NCC=CC=O + hydrogen, [H][H] -> NCC=CCO", "type": "hydrogenation of the C=O bond", "delta_h_kj_per_mol": -56, "gibbs_energy_of_reaction_kj_per_mol": -21}
{"reaction": "NCC=CC=O + 1,3-butadiene, C=CC=C -> NCC1CC=CCC1C=O", "type": "Diels-Alder reaction with 1,3-butadiene", "delta_h_kj_per_mol": -153, "gibbs_energy_of_reaction_kj_per_mol": -90}
{"reaction": "NCC=CC=O + methylamine, CN -> CN=CC=CCN + water, O", "type": "imine formation with methylamine", "delta_h_kj_per_mol": -20, "gibbs_energy_of_reaction_kj_per_mol": -15}
{"reaction": "NCC=CC=O + hydrogen chloride, Cl -> NCCC(Cl)C=O", "type": "addition of hydrogen chloride to the C=C bond", "delta_h_kj_per_mol": -49, "gibbs_energy_of_reaction_kj_per_mol": -2}
{"reaction": "NCC=CC=O + hydrogen chloride, Cl -> NCC(Cl)CC=O", "type": "addition of hydrogen chloride to the C=C bond", "delta_h_kj_per_mol": -57, "gibbs_energy_of_reaction_kj_per_mol": -12}
{"reaction": "NCC=CC=O + chlorine, ClCl -> NC(Cl)C=CC=O + hydrogen chloride, Cl", "type": "chlorination of a saturated carbon", "delta_h_kj_per_mol": -137, "gibbs_energy_of_reaction_kj_per_mol": -135}
{"reaction": "NCC=CC=O + hydrogen bromide, Br -> NCC(Br)CC=O", "type": "addition of hydrogen bromide to the C=C bond", "delta_h_kj_per_mol": -65, "gibbs_energy_of_reaction_kj_per_mol": -20}
{"reaction": "NCC=CC=O + water, O -> NCC=CC(O)O", "type": "hydration of the carbonyl group", "delta_h_kj_per_mol": -11, "gibbs_energy_of_reaction_kj_per_mol": 36}